Computed reaction enthalpies from bond strengths (gas phase, 298.15 K, bond dissociation enthalpies in kJ/mol, ±2 kJ/mol)

CC(=O)NCC(=O)C=C(O)C(F)(F)F + F -> O=C(C=C(O)C(F)(F)F)CF + CC(N)=O: ΔH 47.5 kJ/mol
  broken: C-N in CC(=O)NCC(=O)C=C(O)C(F)(F)F 375.6, F-H in F 570.3
  formed: C-F in O=C(C=C(O)C(F)(F)F)CF 431.5, N-H in CC(N)=O 466.9

O=C(CCl)OCC(F)(F)F + S -> O=C(OCC(F)(F)F)C(S)Cl + [H][H]: ΔH 61.4 kJ/mol
  broken: C-H in O=C(CCl)OCC(F)(F)F 382.1, S-H in S 380.5
  formed: C-S in O=C(OCC(F)(F)F)C(S)Cl 265.8, H-H in [H][H] 435.4

CC1CC(Br)OC1=O + N -> CN + O=C1CCC(Br)O1: ΔH 55.0 kJ/mol
  broken: C-C in CC1CC(Br)OC1=O 360.5, N-H in N 448.6
  formed: C-N in CN 352.4, C-H in O=C1CCC(Br)O1 401.7